Calculated heats of reaction (gas phase, 298.15 K, machine-learned potential, ±2 kJ/mol):

reaction: reaction enthalpy (kJ/mol); Gibbs energy of reaction (kJ/mol); log10 K
CC(C)(C)c1cnc(C(=O)O)nn1 ⇌ CC(C)(C)c1cncnn1 + O=C=O (carbon dioxide): -35.2; -81.5; 14.3
CC(C)(C)c1cnc(C(=O)O)nn1 + O[N+](=O)[O-] (nitric acid) ⇌ CC(C)(C)c1nnc(C(=O)O)nc1[N+](=O)[O-] + O (water): -81.2; -74.9; 13.1
CC(C)(C)c1cnc(C(=O)O)nn1 + C (methane) ⇌ CC (ethane) + CC(C)c1cnc(C(=O)O)nn1: 18.1; 11.2; -2.0
CC(C)(C)c1cnc(C(=O)O)nn1 + CO (methanol) ⇌ COC(=O)c1ncc(C(C)(C)C)nn1 + O (water): -8.8; -5.1; 0.9
CC(C)(C)c1cnc(C(=O)O)nn1 + ClCl (chlorine) ⇌ CC(C)(C)c1nnc(C(=O)O)nc1Cl + Cl (hydrogen chloride): -111.5; -108.5; 19.0
CC(C)(C)c1cnc(C(=O)O)nn1 + CN (methylamine) ⇌ CNC(=O)c1ncc(C(C)(C)C)nn1 + O (water): -43.2; -41.9; 7.3
CC(C)(C)c1cnc(C(=O)O)nn1 + ClCl (chlorine) ⇌ CC(C)(CCl)c1cnc(C(=O)O)nn1 + Cl (hydrogen chloride): -118.9; -115.5; 20.2
C1=CC(C2CC2)C1 + Cl (hydrogen chloride) ⇌ ClC1CC(C2CC2)C1: -87.6; -42.9; 7.5
C1=CC(C2CC2)C1 + ClCl (chlorine) ⇌ ClC1CC1C1C=CC1 + Cl (hydrogen chloride): -119.4; -117.4; 20.6
C1=CC(C2CC2)C1 + ClCl (chlorine) ⇌ ClC1(C2CC2)C=CC1 + Cl (hydrogen chloride): -137.0; -133.7; 23.4
C1=CC(C2CC2)C1 + Br (hydrogen bromide) ⇌ BrC1CCC1C1CC1: -97.8; -53.0; 9.3
C1=CC(C2CC2)C1 + Cl (hydrogen chloride) ⇌ ClC1CCC1C1CC1: -89.9; -45.4; 7.9
C1=CC(C2CC2)C1 + [H][H] (hydrogen) ⇌ CCCC1C=CC1: -151.2; -118.8; 20.8
C1=CC(C2CC2)C1 + BrBr (bromine) ⇌ BrC1CC(C2CC2)C1Br: -151.0; -104.5; 18.3
C1=CC(C2CC2)C1 + [H][H] (hydrogen) ⇌ C1CC(C2CC2)C1 (cyclopropylcyclobutane): -136.7; -99.8; 17.5